**Tautomeric equilibria (computed, isolated molecules, 298.15 K, ±0.4 kcal/mol)**

| tautomer A | tautomer B | ΔH (A to B) (kcal/mol) | ΔG (A to B) (kcal/mol) |
| --- | --- | --- | --- |
| O=CCOS(=O)(=O)O | O=S(=O)(O)OC=CO | 10.5 | 9.3 |
| CS(=O)(=O)OCC(N)=O | CS(=O)(=O)OC=C(N)O | 22.0 | 22.4 |
| CS(=O)(=O)OCC(N)=O | CS(=O)(=O)OCC(=N)O | 13.2 | 13.6 |
| CC(=O)CCO[N+](=O)[O-] | CC(O)=CCO[N+](=O)[O-] | 9.4 | 10.3 |
| CC(=O)CCO[N+](=O)[O-] | C=C(O)CCO[N+](=O)[O-] | 11.2 | 12.2 |
| CC(=O)NCO[N+](=O)[O-] | C=C(O)NCO[N+](=O)[O-] | 23.1 | 23.9 |
| CC(=O)NCO[N+](=O)[O-] | CC(O)=NCO[N+](=O)[O-] | 14.7 | 15.1 |